Conformers (computed, isolated molecules, atoms numbered as in the SMILES, hydrogens last, ±0.1 kcal/mol):

C=CC[P@@H]SC:

conformer	shape	relative energy (kcal/mol)
1	C1-C2-C3-P4 -107°; C2-C3-P4-S5 78°; C3-P4-S5-C6 -107°	0.00
2	C1-C2-C3-P4 -114°; C2-C3-P4-S5 -55°; C3-P4-S5-C6 -111°	0.33
3	C1-C2-C3-P4 108°; C2-C3-P4-S5 -174°; C3-P4-S5-C6 55°	0.54
4	C1-C2-C3-P4 110°; C2-C3-P4-S5 71°; C3-P4-S5-C6 -111°	0.73
5	C1-C2-C3-P4 -114°; C2-C3-P4-S5 76°; C3-P4-S5-C6 53°	0.74

FC(F)(F)Oc1ncc(N/C=C/[C@@]23CCC[C@@H]2C3)o1:

conformer	shape	relative energy (kcal/mol)
1	F1-C2-O5-C6 179°; C2-O5-C6-N7 1°; C8-C9-N10-C11 10°; C9-N10-C11-C12 -144°; C11-C12-C13-C14 3°	0.00
2	F1-C2-O5-C6 -60°; C2-O5-C6-N7 -4°; C8-C9-N10-C11 -11°; C9-N10-C11-C12 146°; C11-C12-C13-C14 128°	0.35
3	F1-C2-O5-C6 -178°; C2-O5-C6-N7 -6°; C8-C9-N10-C11 -9°; C9-N10-C11-C12 -1°; C11-C12-C13-C14 122°	0.91
4	F1-C2-O5-C6 -60°; C2-O5-C6-N7 -3°; C8-C9-N10-C11 134°; C9-N10-C11-C12 -158°; C11-C12-C13-C14 -116°	2.12

FC(F)(F)Oc1ncc(N/C=C\[C@@]23CCC[C@@H]2C3)o1:

conformer	shape	relative energy (kcal/mol)
1	F1-C2-O5-C6 -178°; C2-O5-C6-N7 -5°; C8-C9-N10-C11 -12°; C9-N10-C11-C12 147°; C11-C12-C13-C14 101°	0.00
2	F1-C2-O5-C6 60°; C2-O5-C6-N7 3°; C8-C9-N10-C11 -136°; C9-N10-C11-C12 159°; C11-C12-C13-C14 96°	0.93
3	F1-C2-O5-C6 64°; C2-O5-C6-N7 -8°; C8-C9-N10-C11 141°; C9-N10-C11-C12 -166°; C11-C12-C13-C14 104°	1.09
4	F1-C2-O5-C6 60°; C2-O5-C6-N7 4°; C8-C9-N10-C11 12°; C9-N10-C11-C12 -153°; C11-C12-C13-C14 -171°	3.02

COc1cc2ccc(O)cc2o1:

conformer	shape	relative energy (kcal/mol)
1	C1-O2-C3-C4 0°; C7-C8-O9-H19 -1°	0.00
2	C1-O2-C3-C4 0°; C7-C8-O9-H19 179°	0.11
3	C1-O2-C3-C4 180°; C7-C8-O9-H19 1°	1.66
4	C1-O2-C3-C4 -179°; C7-C8-O9-H19 179°	1.96

CP(C)/C=N\OC(=O)CC1CC1:

conformer	shape	relative energy (kcal/mol)
1	C1-P2-C4-N5 -163°; C4-N5-O6-C7 -177°; N5-O6-C7-O8 -178°; O6-C7-C9-C10 -178°; C7-C9-C10-C11 87°	0.00
2	C1-P2-C4-N5 -170°; C4-N5-O6-C7 171°; N5-O6-C7-O8 -6°; O6-C7-C9-C10 42°; C7-C9-C10-C11 79°	0.33
3	C1-P2-C4-N5 -169°; C4-N5-O6-C7 -175°; N5-O6-C7-O8 2°; O6-C7-C9-C10 -166°; C7-C9-C10-C11 84°	0.53
4	C1-P2-C4-N5 -164°; C4-N5-O6-C7 171°; N5-O6-C7-O8 -7°; O6-C7-C9-C10 153°; C7-C9-C10-C11 -157°	0.63
5	C1-P2-C4-N5 -167°; C4-N5-O6-C7 -174°; N5-O6-C7-O8 3°; O6-C7-C9-C10 75°; C7-C9-C10-C11 75°	0.67

COc1nccc(CCl)n1:

conformer	shape	relative energy (kcal/mol)
1	C1-O2-C3-N4 -2°; C6-C7-C8-Cl9 15°	0.00
2	C1-O2-C3-N4 -179°; C6-C7-C8-Cl9 66°	0.93